Dissociation curves (computed, gas phase, molecules kept rigid in the shapes that they have in contact, zero with the same shapes far apart, from a machine-learned potential, ±0.4 kJ/mol):

C[C@@](N)(O)C#N and CN(C)C (trimethylamine), H···N:

distance (Å): energy (kJ/mol)
1.38: -15
1.58: -44
1.78: -51
1.98: -47
2.18: -41
2.48: -30
2.78: -22
3.28: -12
3.78: -7
4.78: -3
5.78: -1
7.78: 0

[OH-] (hydroxide) and Clc1ccccc1 (chlorobenzene), O···H:

1.31: -44
1.51: -74
1.71: -80
1.91: -77
2.11: -69
2.41: -57
2.71: -47
3.21: -33
3.71: -24
4.71: -14
5.71: -9
7.71: -5

C=CC=C (1,3-butadiene) and Cl (hydrogen chloride), C···Cl:

3.29: -6
3.49: -12
3.69: -14
3.89: -13
4.09: -11
4.39: -9
4.69: -7
5.19: -4
5.69: -3
6.69: -1
7.69: -1
9.69: 0

C=CCC#[N+][O-] and NC=O (formamide), O···H:

1.58: -18
1.78: -38
1.98: -43
2.18: -40
2.38: -36
2.68: -28
2.98: -22
3.48: -14
3.98: -10
4.98: -5
5.98: -3
7.98: -1